Effects of one substituent, computed (gas phase, 298.15 K, ±3 kJ/mol):

Bond dissociation enthalpy

substituent,molecule,product,bond dissociation enthalpy (kJ/mol)
aminomethyl,NCCCCCOS(=O)(=O)O,NCCCC[CH]OS(=O)(=O)O + [H],390
methylsulfonyl,CS(=O)(=O)CCCCOS(=O)(=O)O,CS(=O)(=O)CCC[CH]OS(=O)(=O)O + [H],412
carbamoyl,NC(=O)CCCCOS(=O)(=O)O,NC(=O)CCC[CH]OS(=O)(=O)O + [H],412
cyano,N#CCCCCOS(=O)(=O)O,N#CCCC[CH]OS(=O)(=O)O + [H],414
acetyl,CC(=O)CCCCOS(=O)(=O)O,CC(=O)CCC[CH]OS(=O)(=O)O + [H],418
H,CCCCOS(=O)(=O)O,CCC[CH]OS(=O)(=O)O + [H],418
bromo,O=S(=O)(O)OCCCCBr,O=S(=O)(O)O[CH]CCCBr + [H],419
phenyl,O=S(=O)(O)OCCCCc1ccccc1,O=S(=O)(O)O[CH]CCCc1ccccc1 + [H],420

substituent,molecule,product,bond dissociation enthalpy (kJ/mol)
isopropyl,C#CCNC(=O)c1cccc(C(C)C)c1,C#CCNC(=O)c1[c]c(C(C)C)ccc1 + [H],462
acetamido,C#CCNC(=O)c1cccc(NC(C)=O)c1,C#CCNC(=O)c1[c]c(NC(C)=O)ccc1 + [H],462
vinyl,C#CCNC(=O)c1cccc(C=C)c1,C#CCNC(=O)c1[c]c(C=C)ccc1 + [H],462
acetyl,C#CCNC(=O)c1cccc(C(C)=O)c1,C#CCNC(=O)c1[c]c(C(C)=O)ccc1 + [H],463
phenyl,C#CCNC(=O)c1cccc(-c2ccccc2)c1,C#CCNC(=O)c1[c]c(-c2ccccc2)ccc1 + [H],464
ethyl,C#CCNC(=O)c1cccc(CC)c1,C#CCNC(=O)c1[c]c(CC)ccc1 + [H],464
methyl,C#CCNC(=O)c1cccc(C)c1,C#CCNC(=O)c1[c]c(C)ccc1 + [H],464
acetoxy,C#CCNC(=O)c1cccc(OC(C)=O)c1,C#CCNC(=O)c1[c]c(OC(C)=O)ccc1 + [H],464
methylthio,C#CCNC(=O)c1cccc(SC)c1,C#CCNC(=O)c1[c]c(SC)ccc1 + [H],465
cyclopropyl,C#CCNC(=O)c1cccc(C2CC2)c1,C#CCNC(=O)c1[c]c(C2CC2)ccc1 + [H],465
methoxy,C#CCNC(=O)c1cccc(OC)c1,C#CCNC(=O)c1[c]c(OC)ccc1 + [H],468
methoxycarbonyl,C#CCNC(=O)c1cccc(C(=O)OC)c1,C#CCNC(=O)c1[c]c(C(=O)OC)ccc1 + [H],469
ethynyl,C#CCNC(=O)c1cccc(C#C)c1,C#CCNC(=O)c1[c]c(C#C)ccc1 + [H],469
carboxy,C#CCNC(=O)c1cccc(C(=O)O)c1,C#CCNC(=O)c1[c]c(C(=O)O)ccc1 + [H],469
trifluoromethyl,C#CCNC(=O)c1cccc(C(F)(F)F)c1,C#CCNC(=O)c1[c]c(C(F)(F)F)ccc1 + [H],470
amino,C#CCNC(=O)c1cccc(N)c1,C#CCNC(=O)c1[c]c(N)ccc1 + [H],470
cyano,C#CCNC(=O)c1cccc(C#N)c1,C#CCNC(=O)c1[c]c(C#N)ccc1 + [H],472
methylsulfonyl,C#CCNC(=O)c1cccc(S(C)(=O)=O)c1,C#CCNC(=O)c1[c]c(S(C)(=O)=O)ccc1 + [H],472
nitro,C#CCNC(=O)c1cccc([N+](=O)[O-])c1,C#CCNC(=O)c1[c]c([N+](=O)[O-])ccc1 + [H],476
fluoro,C#CCNC(=O)c1cccc(F)c1,C#CCNC(=O)c1[c]c(F)ccc1 + [H],476

Hydrogenation of the C=C bond with [H][H]

substituent,molecule,product,reaction enthalpy (kJ/mol)
carbamoyl,COC1=CC1C(N)=O,COC1CC1C(N)=O,-217
H,COC1=CC1,COC1CC1,-215
2-furyl,COC1=CC1c1ccco1,COC1CC1c1ccco1,-215
chloromethyl,COC1=CC1CCl,COC1CC1CCl,-212
4-aminophenyl,COC1=CC1c1ccc(N)cc1,COC1CC1c1ccc(N)cc1,-210
4-chlorophenyl,COC1=CC1c1ccc(Cl)cc1,COC1CC1c1ccc(Cl)cc1,-208